Enthalpies of homolysis, computed (isolated molecules, 298.15 K, ±3 kJ/mol):

**C#Cc1c[nH]c2cc(NC(C)=O)ccc12**

bond: radicals formed | enthalpy of homolysis (kJ/mol)
C-C: [C]#C + CC(=O)Nc1ccc2[c]c[nH]c2c1 | 620.7
C-H: [C]#Cc1c[nH]c2cc(NC(C)=O)ccc12 + hydrogen atom ([H]) | 518.1
C-H: C#Cc1[c][nH]c2cc(NC(C)=O)ccc12 + hydrogen atom ([H]) | 502.9
C-H: C#Cc1c[nH]c2[c]c(NC(C)=O)ccc12 + hydrogen atom ([H]) | 478.0
C-H: C#Cc1c[nH]c2cc(NC(C)=O)c[c]c12 + hydrogen atom ([H]) | 477.7
C-H: C#Cc1c[nH]c2cc(NC(C)=O)[c]cc12 + hydrogen atom ([H]) | 474.1
C-N: C#Cc1c[nH]c2c[c]ccc12 + CC([NH])=O | 462.9
C-H: C#Cc1c[nH]c2cc(NC([CH2])=O)ccc12 + hydrogen atom ([H]) | 408.6
N-H: C#Cc1c[nH]c2cc([N]C(C)=O)ccc12 + hydrogen atom ([H]) | 393.9
N-H: C#CC1=C[N]c2cc(NC(C)=O)ccc21 + hydrogen atom ([H]) | 368.5
C-C: C#Cc1c[nH]c2cc(N[C]=O)ccc12 + methyl radical ([CH3]) | 367.8
C-N: C#Cc1c[nH]c2cc([NH])ccc12 + acetyl radical (C[C]=O) | 341.5

**C#Cc1ccc2c(-c3ccccc3)c[nH]c2c1**

C-C: [C]#C + [c]1ccc2c(-c3ccccc3)c[nH]c2c1 | 587.7
C-H: [C]#Cc1ccc2c(-c3ccccc3)c[nH]c2c1 + hydrogen atom ([H]) | 534.8
C-C: C#Cc1ccc2[c]c[nH]c2c1 + phenyl radical ([c]1ccccc1) | 525.5
C-H: C#Cc1ccc2c(-c3ccccc3)[c][nH]c2c1 + hydrogen atom ([H]) | 499.3
C-H: C#Cc1[c]c2[nH]cc(-c3ccccc3)c2cc1 + hydrogen atom ([H]) | 480.0
C-H: C#Cc1[c]cc2c(-c3ccccc3)c[nH]c2c1 + hydrogen atom ([H]) | 477.9
C-H: C#Cc1ccc2c(-c3cc[c]cc3)c[nH]c2c1 + hydrogen atom ([H]) | 472.5
C-H: C#Cc1c[c]c2c(-c3ccccc3)c[nH]c2c1 + hydrogen atom ([H]) | 471.9
C-H: C#Cc1ccc2c(-c3c[c]ccc3)c[nH]c2c1 + hydrogen atom ([H]) | 470.4
C-H: C#Cc1ccc2c(-c3[c]cccc3)c[nH]c2c1 + hydrogen atom ([H]) | 469.4
N-H: C#Cc1ccc2c(c1)[N]C=C2c1ccccc1 + hydrogen atom ([H]) | 366.8

**C#Cc1ccc2c(C#C)c[nH]c2c1**

C-C: C#Cc1ccc2[c]c[nH]c2c1 + [C]#C | 620.3
C-C: [C]#C + C#Cc1c[nH]c2c[c]ccc12 | 587.1
C-H: [C]#Cc1ccc2c(C#C)c[nH]c2c1 + hydrogen atom ([H]) | 537.8
C-H: [C]#Cc1c[nH]c2cc(C#C)ccc12 + hydrogen atom ([H]) | 523.3
C-H: C#Cc1ccc2c(C#C)[c][nH]c2c1 + hydrogen atom ([H]) | 503.1
C-H: C#Cc1[c]c2[nH]cc(C#C)c2cc1 + hydrogen atom ([H]) | 481.0
C-H: C#Cc1[c]cc2c(C#C)c[nH]c2c1 + hydrogen atom ([H]) | 478.4
C-H: C#Cc1c[c]c2c(C#C)c[nH]c2c1 + hydrogen atom ([H]) | 478.2
N-H: C#CC1=C[N]c2cc(C#C)ccc21 + hydrogen atom ([H]) | 370.7